**Enthalpies of isomers (computed, gas phase, 298.15 K)**

**C3H3F2N3OS (±0.5 kcal/mol)**

isomer: enthalpy above the lowest of these (kcal/mol)
FCO[C@H](F)c1nnsn1: 2.9
FC(F)COc1nnsn1: 0.0

**C12H17BN2O2S2 (±0.3 kcal/mol)**

OB(O)N1CC[C@H]2C[C@@H](Sc3ccncc3)SC[C@H]21: 2.2
OB(O)N1CC[C@H]2C[C@H](Sc3ccncc3)SC[C@H]21: 0.9
OB(O)N1CC[C@H]2C[C@H](Sc3ccncc3)SC[C@@H]21: 0.7
OB(O)N1CC[C@H]2C[C@@H](Sc3ccncc3)SC[C@@H]21: 0.0

**C15H21N3O2S2 (±0.3 kcal/mol)**

NC[C@]12CCCS[C@]1(NC(=O)c1cnco1)[C@@H]1CCC[C@H]1S2: 17.2
NC[C@]12CCCS[C@]1(NC(=O)c1cnco1)[C@H]1CCC[C@@H]1S2: 9.6
NC[C@]12CCCS[C@]1(NC(=O)c1cnco1)[C@@H]1CCC[C@@H]1S2: 1.2
NC[C@]12CCCS[C@]1(NC(=O)c1cnco1)[C@H]1CCC[C@H]1S2: 0.0

**C11H14O3S (±0.2 kcal/mol)**

COc1cccc(/C=C\CS(C)(=O)=O)c1: 0.9
COc1cccc(/C=C/CS(C)(=O)=O)c1: 0.0

**C4H8F2O2S (±0.19 kcal/mol)**

C[S@](=O)[C@H](O)CC(F)F: 1.9
C[S@](=O)[C@@H](O)CC(F)F: 0.0

**C11H11FN2O (±0.7 kcal/mol)**

CN(C)c1cc(-c2ccc(F)cc2)no1: 45.6
Cc1cc(CNc2ccno2)ccc1F: 42.2
COc1ccc(-c2cc(CF)[nH]n2)cc1: 29.7
N#Cc1ccc(CC(=N)OCCF)cc1: 20.6
N#CCCN(C=O)Cc1ccc(F)cc1: 11.6
CN(CF)C(=O)Cc1ccc(C#N)cc1: 8.0
N#Cc1ccc(CC(=O)NCCF)cc1: 3.9
CC(=O)NC[C@H](F)c1ccc(C#N)cc1: 0.0